Computed positions (Å), a relaxed molecule. Atoms in no particular order

26
C10H12O3S
C 1.579 -0.800 2.694
S 0.091 -0.057 2.291
H -0.644 3.898 1.114
H -1.809 0.589 -1.681
O -0.770 2.232 -0.023
C -0.045 -0.956 0.831
C -1.201 -0.739 -0.100
H -2.071 -0.403 0.459
H 0.915 1.106 -0.430
C 0.004 3.298 0.483
C 1.032 -1.787 0.672
C -0.231 -0.680 -2.274
H 0.395 3.919 -0.328
H 2.085 -0.539 3.608
H -1.331 -2.919 -0.380
C -0.870 0.233 -1.246
H 2.875 -2.274 1.799
H 0.238 1.976 -1.817
C -0.018 1.428 -0.905
H 1.156 -2.437 -0.182
H 0.841 2.921 1.077
C -1.521 -1.993 -0.914
C 1.965 -1.697 1.741
H -2.549 -1.979 -1.278
O 0.516 -0.389 -3.161
O -0.635 -1.955 -2.047

Bonds of each atom but hydrogen, with their lengths:
C1: S2 1.711, H14 1.077, C23 1.364
S2: C1 1.711, C6 1.720
O5: C10 1.411, C19 1.411
C6: S2 1.720, C7 1.500, C11 1.370
C7: C6 1.500, H8 1.087, C16 1.539, C22 1.529
C10: H3 1.085, O5 1.411, H13 1.094, H21 1.093
C11: C6 1.370, H20 1.080, C23 1.422
C12: C16 1.516, O25 1.196, O26 1.357
C16: H4 1.094, C7 1.539, C12 1.516, C19 1.507
C19: O5 1.411, H9 1.095, C16 1.507, H18 1.094
C22: C7 1.529, H15 1.086, H24 1.091, O26 1.439
C23: C1 1.364, C11 1.422, H17 1.079
O25: C12 1.196
O26: C12 1.357, C22 1.439

Double bond: C12=O25
Aromatic bonds: C1:S2, C1:C23, S2:C6, C6:C11, C11:C23

SMILES: COC[C@H]1C(=O)OC[C@H]1c1cccs1

Atoms in the order of the SMILES: C10, O5, C19, C16, C12, O25, O26, C22, C7, C6, C11, C23, C1, S2